Electron affinities of radicals, computed (gas phase, 298.15 K, ±0.02 eV):

| radical | anion | electron affinity (eV) |
| --- | --- | --- |
| O=C(O)[CH]NC(=O)O | O=C(O)[CH-]NC(=O)O | 2.096 |
| [NH]c1ccc(N(O)C(=O)O)cc1 | [NH-]c1ccc(N(O)C(=O)O)cc1 | 2.282 |
| Nc1ccc(N([O])C(=O)O)cc1 | Nc1ccc(N([O-])C(=O)O)cc1 | 2.295 |
| O=C(O)C[N]C(=O)O | O=C(O)C[N-]C(=O)O | 3.726 |
| [O]C(=O)NCC(=O)O | O=C(O)CNC(=O)[O-] | 4.314 |
| [O]C(=O)N(Br)c1ccc(C(F)(F)F)cc1 | O=C([O-])N(Br)c1ccc(C(F)(F)F)cc1 | 4.335 |
| [O]C(=O)CNC(=O)O | O=C([O-])CNC(=O)O | 4.346 |